## Conformers of Clc1ccc2sccc2c1CCN[C@@H]1CC[C@@H]2CCN[C@H]21 (computed, gas phase, atoms numbered as in the SMILES, hydrogens last, ±0.004 eV)

| conformer | shape | ΔE (eV) |
| --- | --- | --- |
| 1 | C9-C10-C11-C12 94°; C10-C11-C12-N13 -64°; C11-C12-N13-C14 -180°; C12-N13-C14-C15 -172° | 0.000 |
| 2 | C9-C10-C11-C12 77°; C10-C11-C12-N13 66°; C11-C12-N13-C14 73°; C12-N13-C14-C15 -168° | 0.022 |
| 3 | C9-C10-C11-C12 88°; C10-C11-C12-N13 -177°; C11-C12-N13-C14 -176°; C12-N13-C14-C15 -69° | 0.032 |
| 4 | C9-C10-C11-C12 88°; C10-C11-C12-N13 178°; C11-C12-N13-C14 180°; C12-N13-C14-C15 -169° | 0.039 |